## Conformers, computed (gas phase, atoms numbered as in the SMILES, hydrogens last, ±0.004 eV)

### C[C@H](Cc1ccc(F)cc1)OC(=O)C[C@@H]1CO1

conformer: shape | relative energy (eV)
1: C1-C2-C3-C4 -53°; C2-C3-C4-C5 -83°; C1-C2-O11-C12 -154°; C2-O11-C12-O13 0°; O11-C12-C14-C15 113° | 0.000
2: C1-C2-C3-C4 70°; C2-C3-C4-C5 -104°; C1-C2-O11-C12 -157°; C2-O11-C12-O13 1°; O11-C12-C14-C15 -178° | 0.028
3: C1-C2-C3-C4 71°; C2-C3-C4-C5 -105°; C1-C2-O11-C12 -157°; C2-O11-C12-O13 1°; O11-C12-C14-C15 -158° | 0.030
4: C1-C2-C3-C4 179°; C2-C3-C4-C5 -84°; C1-C2-O11-C12 -87°; C2-O11-C12-O13 3°; O11-C12-C14-C15 174° | 0.034
5: C1-C2-C3-C4 177°; C2-C3-C4-C5 -86°; C1-C2-O11-C12 -86°; C2-O11-C12-O13 2°; O11-C12-C14-C15 177° | 0.034

### C[C@H](Cc1ccc(F)cc1)OC(=O)CCN

1: C1-C2-C3-C4 -63°; C2-C3-C4-C5 -87°; C1-C2-O11-C12 -162°; C2-O11-C12-O13 3°; O11-C12-C14-C15 160° | 0.000
2: C1-C2-C3-C4 71°; C2-C3-C4-C5 -103°; C1-C2-O11-C12 -156°; C2-O11-C12-O13 1°; O11-C12-C14-C15 179° | 0.003
3: C1-C2-C3-C4 -177°; C2-C3-C4-C5 -64°; C1-C2-O11-C12 -84°; C2-O11-C12-O13 4°; O11-C12-C14-C15 44° | 0.031
4: C1-C2-C3-C4 -62°; C2-C3-C4-C5 -89°; C1-C2-O11-C12 -159°; C2-O11-C12-O13 0°; O11-C12-C14-C15 -177° | 0.034
5: C1-C2-C3-C4 178°; C2-C3-C4-C5 -83°; C1-C2-O11-C12 -87°; C2-O11-C12-O13 3°; O11-C12-C14-C15 -176° | 0.045